Computed bond strengths (isolated molecules, 298.15 K, ±0.02 eV)

CN(C)CCSc1cncs1:

bond: radicals formed; bond dissociation enthalpy (eV)
- C-S: [CH2]CN(C)C + [S]c1cncs1; 2.773
- C-C: [CH2]N(C)C + [CH2]Sc1cncs1; 3.287
- C-N: [CH3] + C[N]CCSc1cncs1; 3.384
- C-N: C[N]C + [CH2]CSc1cncs1; 3.399
- C-H: CN(C)[CH]CSc1cncs1 + [H]; 3.831
- C-H: [CH2]N(C)CCSc1cncs1 + [H]; 4.004
- C-S: CN(C)CC[S] + [c]1cncs1; 4.045
- C-H: CN(C)C[CH]Sc1cncs1 + [H]; 4.059
- C-H: CN(C)CCSc1cn[c]s1 + [H]; 4.765
- C-H: CN(C)CCSc1[c]ncs1 + [H]; 4.992

CCCC1CNCCC1(C)N:

- C-C: CCCC1CNCC[C]1N + [CH3]; 3.545
- C-N: CCCC1CNCC[C]1C + [NH2]; 3.691
- C-C: [CH2]C + [CH2]C1CNCCC1(C)N; 3.766
- C-C: [CH2]CC + CC1(N)[CH]CNCC1; 3.816
- C-C: [CH3] + [CH2]CC1CNCCC1(C)N; 3.843
- C-H: CCCC1CN[CH]CC1(C)N + [H]; 3.950
- C-H: CCCC1[CH]NCCC1(C)N + [H]; 3.958
- N-H: CCCC1C[N]CCC1(C)N + [H]; 4.100
- C-H: CCC[C]1CNCCC1(C)N + [H]; 4.242
- C-H: C[CH]CC1CNCCC1(C)N + [H]; 4.260
- C-H: CC[CH]C1CNCCC1(C)N + [H]; 4.284
- N-H: CCCC1CNCCC1(C)[NH] + [H]; 4.334
- C-H: [CH2]CCC1CNCCC1(C)N + [H]; 4.398
- C-H: CCCC1CNC[CH]C1(C)N + [H]; 4.401
- C-H: [CH2]C1(N)CCNCC1CCC + [H]; 4.412

CCCC(C)C(C)=O:

- C-C: [CH2]CC + C[CH]C(C)=O; 3.449
- C-C: CCC[CH]C(C)=O + [CH3]; 3.494
- C-C: C[CH]CCC + C[C]=O; 3.548
- C-C: CCCC(C)[C]=O + [CH3]; 3.634
- C-H: CCC[C](C)C(C)=O + [H]; 3.839
- C-C: [CH2]C + [CH2]C(C)C(C)=O; 3.880
- C-C: [CH3] + [CH2]CC(C)C(C)=O; 3.886
- C-H: [CH2]C(=O)C(C)CCC + [H]; 4.168
- C-H: CC[CH]C(C)C(C)=O + [H]; 4.279
- C-H: C[CH]CC(C)C(C)=O + [H]; 4.287
- C-H: [CH2]C(CCC)C(C)=O + [H]; 4.391
- C-H: [CH2]CCC(C)C(C)=O + [H]; 4.391

CC(=O)Nc1cnsc1:

- C-N: C[C]=O + [NH]c1cnsc1; 3.628
- C-C: [CH3] + O=[C]Nc1cnsc1; 3.877
- N-H: CC(=O)[N]c1cnsc1 + [H]; 4.154
- C-H: [CH2]C(=O)Nc1cnsc1 + [H]; 4.247
- C-H: CC(=O)Nc1[c]nsc1 + [H]; 4.786
- C-N: CC([NH])=O + [c]1cnsc1; 4.870
- C-H: CC(=O)Nc1[c]snc1 + [H]; 5.103